## Vibrations (computed, isolated molecules, harmonic)

### CC[C@](N)(C#N)Cc1ccc(Cl)cc1, C11H13ClN2

Frequencies (harmonic, cm-1): 40, 50, 67, 105, 138, 151, 174, 230, 238, 259, 313, 330, 334, 372, 409, 419, 432, 438, 514, 577, 636, 643, 678, 695, 746, 795, 825, 844, 851, 888, 911, 969, 977, 985, 1003, 1036, 1042, 1091, 1120, 1122, 1153, 1200, 1222, 1238, 1249, 1287, 1312, 1332, 1353, 1368, 1387, 1424, 1441, 1476, 1487, 1511, 1519, 1532, 1620, 1647, 1662, 2269, 3043, 3047, 3055, 3094, 3110, 3122, 3125, 3182, 3188, 3212, 3214, 3500, 3586
Zero-point energy: 5.990 eV
Entropy at 298.15 K (vibrations below 60 cm^-1 counted as 60): 491.3 J/(mol K)
Rotational constants (GHz): 1.642, 0.274, 0.257

### CC[C@](N)(C#N)Cc1ccc(N)cc1, C11H15N3

Frequencies (harmonic, cm-1): 41, 59, 70, 106, 146, 155, 186, 237, 245, 278, 289, 329, 339, 359, 395, 411, 421, 440, 502, 539, 578, 622, 643, 652, 695, 748, 786, 795, 833, 847, 855, 887, 909, 960, 976, 977, 1000, 1034, 1041, 1090, 1096, 1143, 1154, 1202, 1221, 1242, 1251, 1289, 1308, 1327, 1354, 1363, 1368, 1387, 1422, 1472, 1475, 1486, 1510, 1519, 1560, 1632, 1657, 1660, 1676, 2268, 3042, 3045, 3050, 3093, 3104, 3121, 3124, 3168, 3172, 3184, 3189, 3497, 3570, 3584, 3673
Zero-point energy: 6.703 eV
Entropy at 298.15 K (vibrations below 60 cm^-1 counted as 60): 490.2 J/(mol K)
Rotational constants (GHz): 1.683, 0.360, 0.330

### CC[C@](N)(O)C#N, C4H8N2O

Frequencies (harmonic, cm-1): 104, 159, 192, 225, 236, 268, 347, 412, 446, 488, 586, 628, 708, 803, 872, 946, 1009, 1060, 1083, 1136, 1203, 1288, 1340, 1372, 1400, 1426, 1487, 1508, 1519, 1656, 2286, 3041, 3053, 3090, 3130, 3140, 3513, 3606, 3802
Zero-point energy: 3.383 eV
Entropy at 298.15 K (vibrations below 60 cm^-1 counted as 60): 361.9 J/(mol K)
Rotational constants (GHz): 2.938, 2.574, 1.898

### CC[C@](N)([SiH3])C#N, C4H10N2Si

Frequencies (harmonic, cm-1): 93, 124, 152, 177, 208, 240, 279, 286, 323, 423, 478, 573, 594, 660, 670, 790, 857, 909, 932, 952, 961, 972, 1067, 1096, 1148, 1174, 1290, 1318, 1371, 1430, 1498, 1510, 1514, 1659, 2258, 2263, 2274, 2279, 3024, 3043, 3086, 3118, 3129, 3481, 3575
Zero-point energy: 3.674 eV
Entropy at 298.15 K (vibrations below 60 cm^-1 counted as 60): 388.4 J/(mol K)
Rotational constants (GHz): 2.090, 1.950, 1.594

### CCC[C@](N)(C#N)C(C)(C)C, C9H18N2

Frequencies (harmonic, cm-1): 50, 79, 94, 135, 146, 192, 230, 248, 257, 263, 289, 312, 322, 329, 368, 372, 385, 440, 448, 467, 576, 606, 709, 755, 816, 871, 893, 917, 954, 957, 967, 983, 1000, 1047, 1063, 1071, 1116, 1170, 1195, 1243, 1271, 1278, 1296, 1306, 1348, 1356, 1400, 1404, 1410, 1419, 1432, 1479, 1492, 1499, 1500, 1502, 1509, 1514, 1516, 1521, 1532, 1666, 2265, 3032, 3032, 3037, 3038, 3041, 3060, 3072, 3106, 3109, 3111, 3113, 3115, 3118, 3120, 3124, 3133, 3517, 3596
Zero-point energy: 7.112 eV
Entropy at 298.15 K (vibrations below 60 cm^-1 counted as 60): 470.6 J/(mol K)
Rotational constants (GHz): 1.480, 0.782, 0.684

### CCC[C@](N)(C#N)N(C)C, C7H15N3

Frequencies (harmonic, cm-1): 65, 95, 124, 140, 164, 203, 228, 239, 256, 271, 284, 336, 352, 405, 439, 461, 500, 579, 655, 714, 750, 828, 874, 921, 950, 1022, 1043, 1070, 1076, 1090, 1120, 1153, 1182, 1191, 1245, 1282, 1308, 1321, 1341, 1357, 1408, 1420, 1442, 1472, 1488, 1499, 1502, 1509, 1512, 1515, 1524, 1533, 1659, 2276, 2972, 3006, 3034, 3037, 3052, 3083, 3088, 3094, 3100, 3114, 3120, 3132, 3136, 3508, 3594
Zero-point energy: 6.042 eV
Entropy at 298.15 K (vibrations below 60 cm^-1 counted as 60): 442.9 J/(mol K)
Rotational constants (GHz): 1.611, 1.033, 0.819